# Computed conformers of O=C(O)[C@@]12CCC[C@H]3SCC[C@@]31OCNC2 (gas phase, atoms numbered as in the SMILES, hydrogens last, ±0.1 kcal/mol)

| conformer | shape | relative energy (kcal/mol) |
| --- | --- | --- |
| 1 | O1-C2-O3-H17 174°; O1-C2-C4-C5 51°; hydrogen bond O3-H···O13 1.66 Å | 0.00 |
| 2 | O1-C2-O3-H17 171°; O1-C2-C4-C5 52°; hydrogen bond O3-H···O13 1.70 Å | 4.40 |
| 3 | O1-C2-O3-H17 1°; O1-C2-C4-C5 -109° | 5.11 |